**Dissociation curves (computed, isolated molecules, molecules kept rigid in the shapes that they have in contact, zero with the same shapes far apart, from a machine-learned potential, ±0.004 eV)**

**COC(=O)CBr and CC(=O)O (acetic acid), O···H**

{"distance_angstrom": 1.39, "interaction_energy_ev": -0.130}
{"distance_angstrom": 1.59, "interaction_energy_ev": -0.416}
{"distance_angstrom": 1.79, "interaction_energy_ev": -0.476}
{"distance_angstrom": 1.99, "interaction_energy_ev": -0.444}
{"distance_angstrom": 2.19, "interaction_energy_ev": -0.382}
{"distance_angstrom": 2.49, "interaction_energy_ev": -0.286}
{"distance_angstrom": 2.79, "interaction_energy_ev": -0.209}
{"distance_angstrom": 3.29, "interaction_energy_ev": -0.124}
{"distance_angstrom": 3.79, "interaction_energy_ev": -0.077}
{"distance_angstrom": 4.79, "interaction_energy_ev": -0.033}
{"distance_angstrom": 5.79, "interaction_energy_ev": -0.016}
{"distance_angstrom": 7.79, "interaction_energy_ev": -0.006}

**CC=O (acetaldehyde) and FF (fluorine), O···F**

{"distance_angstrom": 2.18, "interaction_energy_ev": 0.006}
{"distance_angstrom": 2.38, "interaction_energy_ev": -0.059}
{"distance_angstrom": 2.58, "interaction_energy_ev": -0.072}
{"distance_angstrom": 2.78, "interaction_energy_ev": -0.067}
{"distance_angstrom": 2.98, "interaction_energy_ev": -0.056}
{"distance_angstrom": 3.28, "interaction_energy_ev": -0.040}
{"distance_angstrom": 3.58, "interaction_energy_ev": -0.027}
{"distance_angstrom": 4.08, "interaction_energy_ev": -0.015}
{"distance_angstrom": 4.58, "interaction_energy_ev": -0.008}
{"distance_angstrom": 5.58, "interaction_energy_ev": -0.002}
{"distance_angstrom": 6.58, "interaction_energy_ev": -0.001}
{"distance_angstrom": 8.58, "interaction_energy_ev": 0.000}

**O (water) and CNC (dimethylamine), H···N**

{"distance_angstrom": 1.50, "interaction_energy_ev": -0.102}
{"distance_angstrom": 1.70, "interaction_energy_ev": -0.299}
{"distance_angstrom": 1.90, "interaction_energy_ev": -0.341}
{"distance_angstrom": 2.10, "interaction_energy_ev": -0.319}
{"distance_angstrom": 2.30, "interaction_energy_ev": -0.274}
{"distance_angstrom": 2.60, "interaction_energy_ev": -0.204}
{"distance_angstrom": 2.90, "interaction_energy_ev": -0.148}
{"distance_angstrom": 3.40, "interaction_energy_ev": -0.086}
{"distance_angstrom": 3.90, "interaction_energy_ev": -0.052}
{"distance_angstrom": 4.90, "interaction_energy_ev": -0.022}
{"distance_angstrom": 5.90, "interaction_energy_ev": -0.011}
{"distance_angstrom": 7.90, "interaction_energy_ev": -0.004}

**N#CC=C=C[SiH3] and C=O (formaldehyde), Si···O**

{"distance_angstrom": 2.76, "interaction_energy_ev": -0.186}
{"distance_angstrom": 2.96, "interaction_energy_ev": -0.233}
{"distance_angstrom": 3.16, "interaction_energy_ev": -0.244}
{"distance_angstrom": 3.36, "interaction_energy_ev": -0.237}
{"distance_angstrom": 3.56, "interaction_energy_ev": -0.222}
{"distance_angstrom": 3.86, "interaction_energy_ev": -0.195}
{"distance_angstrom": 4.16, "interaction_energy_ev": -0.169}
{"distance_angstrom": 4.66, "interaction_energy_ev": -0.129}
{"distance_angstrom": 5.16, "interaction_energy_ev": -0.093}
{"distance_angstrom": 6.16, "interaction_energy_ev": -0.038}
{"distance_angstrom": 7.16, "interaction_energy_ev": -0.009}
{"distance_angstrom": 9.16, "interaction_energy_ev": 0.006}

**O=CCN=C=S and CN (methylamine), C···N**

{"distance_angstrom": 2.30, "interaction_energy_ev": -0.215}
{"distance_angstrom": 2.50, "interaction_energy_ev": -0.321}
{"distance_angstrom": 2.70, "interaction_energy_ev": -0.347}
{"distance_angstrom": 2.90, "interaction_energy_ev": -0.331}
{"distance_angstrom": 3.10, "interaction_energy_ev": -0.297}
{"distance_angstrom": 3.40, "interaction_energy_ev": -0.235}
{"distance_angstrom": 3.70, "interaction_energy_ev": -0.178}
{"distance_angstrom": 4.20, "interaction_energy_ev": -0.106}
{"distance_angstrom": 4.70, "interaction_energy_ev": -0.060}
{"distance_angstrom": 5.70, "interaction_energy_ev": -0.017}
{"distance_angstrom": 6.70, "interaction_energy_ev": -0.005}
{"distance_angstrom": 8.70, "interaction_energy_ev": 0.001}

**Oc1ccccc1 (phenol) and CC(C)C (isobutane), C···C**

{"distance_angstrom": 3.31, "interaction_energy_ev": -0.060}
{"distance_angstrom": 3.51, "interaction_energy_ev": -0.123}
{"distance_angstrom": 3.71, "interaction_energy_ev": -0.137}
{"distance_angstrom": 3.91, "interaction_energy_ev": -0.129}
{"distance_angstrom": 4.11, "interaction_energy_ev": -0.112}
{"distance_angstrom": 4.41, "interaction_energy_ev": -0.084}
{"distance_angstrom": 4.71, "interaction_energy_ev": -0.062}
{"distance_angstrom": 5.21, "interaction_energy_ev": -0.036}
{"distance_angstrom": 5.71, "interaction_energy_ev": -0.021}
{"distance_angstrom": 6.71, "interaction_energy_ev": -0.009}
{"distance_angstrom": 7.71, "interaction_energy_ev": -0.004}
{"distance_angstrom": 9.71, "interaction_energy_ev": -0.001}